Tautomeric equilibria (computed, isolated molecules, 298.15 K, ±1.7 kJ/mol)

tautomer A	tautomer B	ΔH (A to B) (kJ/mol)	ΔG (A to B) (kJ/mol)
O=S1(=O)CCC=C1O	O=C1CCCS1(=O)=O	-21.4	-22.1
O=C(O)CC(=O)B(O)O	O=C(O)C=C(O)B(O)O	-27.4	-25.5
CC(=O)OC(=S)CCO	C=C(O)OC(=S)CCO	85.8	89.6
CC(=O)OC(=S)CCO	CC(=O)OC(S)=CCO	28.9	24.0
CC(=O)OC(=S)CCO	C=C(O)OC(S)=CCO	132.2	130.7